Calculated conformers (isolated molecules, atoms numbered as in the SMILES, hydrogens last, ±0.4 kJ/mol):

Cc1ccc(C[C@@H](C#N)C(=O)O)cc1

conformer: shape | energy above the lowest (kJ/mol)
- 1: C4-C5-C6-C7 86°; C5-C6-C7-C8 -65°; C6-C7-C10-O11 51°; C7-C10-O12-H23 180° | 0.0
- 2: C4-C5-C6-C7 96°; C5-C6-C7-C8 173°; C6-C7-C10-O11 -38°; C7-C10-O12-H23 178° | 0.2
- 3: C4-C5-C6-C7 89°; C5-C6-C7-C8 65°; C6-C7-C10-O11 99°; C7-C10-O12-H23 178° | 2.3
- 4: C4-C5-C6-C7 99°; C5-C6-C7-C8 179°; C6-C7-C10-O11 121°; C7-C10-O12-H23 -179° | 2.4
- 5: C4-C5-C6-C7 90°; C5-C6-C7-C8 66°; C6-C7-C10-O11 -96°; C7-C10-O12-H23 -177° | 3.2

O=C(N[C@@H]1Cc2ccncc2CS1)OC(=O)c1nnco1

- 1: O1-C2-N3-C4 -6°; C2-N3-C4-C5 -70°; O1-C2-O14-C15 71°; C2-O14-C15-O16 11°; O14-C15-C17-N18 1° | 0.0
- 2: O1-C2-N3-C4 -4°; C2-N3-C4-C5 -72°; O1-C2-O14-C15 174°; C2-O14-C15-O16 2°; O14-C15-C17-N18 0°; hydrogen bond N3-H···O16 1.90 Å | 3.8
- 3: O1-C2-N3-C4 -6°; C2-N3-C4-C5 -72°; O1-C2-O14-C15 -44°; C2-O14-C15-O16 -22°; O14-C15-C17-N18 -5° | 4.3
- 4: O1-C2-N3-C4 -7°; C2-N3-C4-C5 -80°; O1-C2-O14-C15 28°; C2-O14-C15-O16 -138°; O14-C15-C17-N18 17° | 5.4
- 5: O1-C2-N3-C4 2°; C2-N3-C4-C5 -73°; O1-C2-O14-C15 179°; C2-O14-C15-O16 0°; O14-C15-C17-N18 -1°; hydrogen bond N3-H···O16 1.88 Å | 9.4

CSc1cc(F)no1

- 1: C1-S2-C3-C4 -179° | 0.0
- 2: C1-S2-C3-C4 1° | 1.3

c1cncc(CCc2cccc3cnnnc23)c1

- 1: C4-C5-C6-C7 -78°; C5-C6-C7-C8 -56°; C6-C7-C8-C9 102° | 0.0
- 2: C4-C5-C6-C7 -99°; C5-C6-C7-C8 59°; C6-C7-C8-C9 -99° | 0.4
- 3: C4-C5-C6-C7 94°; C5-C6-C7-C8 -62°; C6-C7-C8-C9 98° | 0.5
- 4: C4-C5-C6-C7 94°; C5-C6-C7-C8 177°; C6-C7-C8-C9 103° | 2.5